Enthalpies of isomers, calculated (isolated molecules, 298.15 K, machine-learned potential, ±1.4 kJ/mol)

C13H12F4

isomer: relative enthalpy (kJ/mol)
- FC/C(=C/c1ccc(C(F)(F)F)cc1)C1CC1: 0.0
- FC/C(=C\c1ccc(C(F)(F)F)cc1)C1CC1: 1.7

C19H25NO3S

- CC(=O)[C@@H]1OCC[C@](NC(=O)c2cccc3c2CC3)(C(C)C)[C@@H]1S: 0.0
- CC(=O)[C@@H]1OCC[C@@](NC(=O)c2cccc3c2CC3)(C(C)C)[C@@H]1S: 11.4
- CC(=O)[C@@H]1OCC[C@@](NC(=O)c2cccc3c2CC3)(C(C)C)[C@H]1S: 24.0

C19H28BrN3O

- Cc1cncn1C(=O)C[C@@H]1CC[C@@H]2C[C@H]3[C@@H](CC[C@@H]2N1)CC[C@@H]3Br: 0.0
- Cc1cncn1C(=O)C[C@@H]1CC[C@@H]2C[C@@H]3[C@H](CC[C@H]3Br)CC[C@@H]2N1: 8.1
- Cc1cncn1C(=O)C[C@@H]1CC[C@@H]2C[C@H]3[C@@H](CC[C@@H]3Br)CC[C@H]2N1: 17.1
- Cc1cncn1C(=O)C[C@@H]1CC[C@@H]2C[C@@H]3[C@H](CC[C@@H]2N1)CC[C@@H]3Br: 29.2

C6H10S2

- CS/C=C(\S)C1CC1: 0.0
- CC#CCSSCC: 4.4